Enthalpies of isomers (calculated, gas phase, 298.15 K)

**C5H9ClO4 (±0.5 kcal/mol)**

{"isomer": "CC(=O)OCOCOCCl", "delta_h_relative_to_the_lowest_isomer_listed_kcal_per_mol": 21.6}
{"isomer": "COCOC(=O)OCCCl", "delta_h_relative_to_the_lowest_isomer_listed_kcal_per_mol": 18.7}
{"isomer": "O=C(O)CCOCOCCl", "delta_h_relative_to_the_lowest_isomer_listed_kcal_per_mol": 16.8}
{"isomer": "COC(Cl)(CC(=O)O)OC", "delta_h_relative_to_the_lowest_isomer_listed_kcal_per_mol": 14.7}
{"isomer": "COC(=O)C[C@](O)(Cl)OC", "delta_h_relative_to_the_lowest_isomer_listed_kcal_per_mol": 9.0}
{"isomer": "COC(=O)C[C@H](O)[C@H](O)Cl", "delta_h_relative_to_the_lowest_isomer_listed_kcal_per_mol": 6.8}
{"isomer": "CC(=O)OCC(O)(O)CCl", "delta_h_relative_to_the_lowest_isomer_listed_kcal_per_mol": 0.1}
{"isomer": "O=C(O)[C@H](O)[C@@H](O)CCCl", "delta_h_relative_to_the_lowest_isomer_listed_kcal_per_mol": 0.0}

**C8H8ClNO2 (±0.5 kcal/mol)**

{"isomer": "C#CC[C@H]1C(=O)NC(=O)[C@@H]1CCl", "delta_h_relative_to_the_lowest_isomer_listed_kcal_per_mol": 26.7}
{"isomer": "O=C(O)CNc1ccc(Cl)cc1", "delta_h_relative_to_the_lowest_isomer_listed_kcal_per_mol": 1.5}
{"isomer": "N[C@H](C(=O)O)c1ccc(Cl)cc1", "delta_h_relative_to_the_lowest_isomer_listed_kcal_per_mol": 0.0}

**C8H13Cl (±0.19 kcal/mol)**

{"isomer": "CC(C)[C@H]1C[C@@H]1/C=C/Cl", "delta_h_relative_to_the_lowest_isomer_listed_kcal_per_mol": 1.9}
{"isomer": "CC(C)[C@H]1C[C@H]1/C=C/Cl", "delta_h_relative_to_the_lowest_isomer_listed_kcal_per_mol": 1.7}
{"isomer": "CC(C)[C@H]1C[C@H]1/C=C\\Cl", "delta_h_relative_to_the_lowest_isomer_listed_kcal_per_mol": 1.0}
{"isomer": "CC(C)[C@H]1C[C@@H]1/C=C\\Cl", "delta_h_relative_to_the_lowest_isomer_listed_kcal_per_mol": 0.0}

**C12H18N2 (±0.2 kcal/mol)**

{"isomer": "c1cc(N[C@H]2CCC[C@@H]3CC[C@H]32)c[nH]1", "delta_h_relative_to_the_lowest_isomer_listed_kcal_per_mol": 5.0}
{"isomer": "c1cc(N[C@H]2CCC[C@H]3CC[C@@H]32)c[nH]1", "delta_h_relative_to_the_lowest_isomer_listed_kcal_per_mol": 4.7}
{"isomer": "c1cc(N[C@H]2CCC[C@H]3CC[C@H]32)c[nH]1", "delta_h_relative_to_the_lowest_isomer_listed_kcal_per_mol": 0.3}
{"isomer": "c1cc(N[C@H]2CCC[C@@H]3CC[C@@H]32)c[nH]1", "delta_h_relative_to_the_lowest_isomer_listed_kcal_per_mol": 0.0}